**Geometry, calculated (isolated molecules, Å, at the energy minimum)**

25
C10H11NO2S
C -0.63 -1.77 -2.58
H 0.34 4.67 2.44
H -1.37 -0.00 -1.78
C -0.24 1.63 -0.03
H 0.36 -3.23 -3.72
C 0.19 2.67 2.11
H 0.70 1.32 3.70
H -1.27 -1.62 -3.44
N 0.22 3.79 2.91
C -0.15 2.77 0.76
H -1.17 -3.90 -0.94
C 0.44 1.40 2.65
H -0.34 3.74 0.32
O 1.43 -3.01 -2.06
H 1.28 -2.80 -1.12
H 0.76 3.72 3.75
C -0.03 -0.88 -0.29
C -0.70 -0.84 -1.61
C 0.36 0.27 1.86
H 0.57 -0.70 2.27
C 0.19 -3.02 -2.67
C 0.01 0.37 0.51
H -0.49 1.74 -1.07
O 0.43 -1.92 0.17
S -0.91 -4.41 -2.15

Structure: Nc1ccc(C(=O)/C=C\[C@@H](O)S)cc1

27
C11H11F2NO2
H -2.11 0.85 1.05
C -1.49 0.22 0.40
H -0.26 -0.46 2.09
O -2.31 -0.43 -0.57
N 2.40 3.56 -2.13
H 0.25 -5.17 2.25
F 0.11 -4.74 0.30
H -2.53 0.21 -1.24
H 0.51 -0.51 -1.29
C 1.48 2.74 -1.47
C -0.93 -2.14 1.04
H 3.24 3.09 -2.42
O 0.43 -2.75 2.90
H -1.51 -2.54 0.22
C -0.22 -3.07 1.93
C -0.45 1.11 -0.25
C 0.51 0.56 -1.10
C -0.85 -0.82 1.25
H 2.59 4.43 -1.66
H 0.52 4.36 -0.43
C -0.33 -4.55 1.57
H -1.16 2.92 0.65
F -1.63 -4.93 1.61
C 1.46 1.36 -1.71
C 0.52 3.29 -0.62
H 2.19 0.93 -2.38
C -0.43 2.48 -0.01

Structure: Nc1ccc([C@@H](O)/C=C/C(=O)C(F)F)cc1

26
C11H11NO3
C 0.26 1.60 1.66
C -0.09 0.65 -1.71
H 2.77 0.50 -0.33
H -1.16 0.20 5.08
C 0.95 1.04 -0.71
O -2.13 -0.07 -3.57
H 0.38 2.65 1.42
C -0.15 1.23 2.94
H 0.54 -1.46 0.27
C 0.10 -0.21 -2.71
C 0.35 -0.70 1.01
H 1.05 2.13 -0.74
O 2.17 0.43 -1.08
C -0.30 -0.11 3.27
H 1.05 -0.69 -2.88
C -0.72 -1.53 -4.75
H -1.07 1.11 -1.59
C 0.51 0.64 0.68
C -1.00 -0.53 -3.63
N -0.65 -0.49 4.56
O 0.35 -2.05 -4.92
H -1.60 -1.72 -5.39
H -0.33 1.99 3.68
C -0.05 -1.08 2.29
H -1.07 -1.40 4.63
H -0.16 -2.13 2.53

Structure: Nc1ccc([C@@H](O)/C=C/C(=O)C=O)cc1